## Bond lengths and angles, computed (isolated molecules, atoms numbered as in the SMILES, hydrogens last)

### CS/C=C\[C@@H](Br)C=O

{"bond": "C1-S2", "length_angstrom": 1.803}
{"bond": "S2-C3", "length_angstrom": 1.742}
{"bond": "C3=C4", "length_angstrom": 1.339}
{"bond": "C4-C5", "length_angstrom": 1.476}
{"bond": "C5-Br6", "length_angstrom": 1.981}
{"bond": "C5-C7", "length_angstrom": 1.512}
{"bond": "C7=O8", "length_angstrom": 1.204}
{"bond": "C1-H9", "length_angstrom": 1.087}
{"bond": "C1-H10", "length_angstrom": 1.087}
{"bond": "C1-H11", "length_angstrom": 1.086}
{"bond": "C3-H12", "length_angstrom": 1.083}
{"bond": "C4-H13", "length_angstrom": 1.081}
{"bond": "C5-H14", "length_angstrom": 1.090}
{"bond": "C7-H15", "length_angstrom": 1.101}

{"angle": "C1-S2-C3", "value_degrees": 99.5}
{"angle": "S2-C3-C4", "value_degrees": 123.9}
{"angle": "C3-C4-C5", "value_degrees": 123.1}
{"angle": "C4-C5-Br6", "value_degrees": 112.0}
{"angle": "C4-C5-C7", "value_degrees": 114.5}
{"angle": "Br6-C5-C7", "value_degrees": 103.7}
{"angle": "C5-C7-O8", "value_degrees": 123.4}

### CS/C=C\[C@@H](C=O)c1ccc(Cl)cc1

{"bond": "C1-S2", "length_angstrom": 1.802}
{"bond": "S2-C3", "length_angstrom": 1.749}
{"bond": "C3=C4", "length_angstrom": 1.337}
{"bond": "C4-C5", "length_angstrom": 1.498}
{"bond": "C5-C6", "length_angstrom": 1.516}
{"bond": "C6=O7", "length_angstrom": 1.206}
{"bond": "C5-C8", "length_angstrom": 1.519}
{"bond": "C8:C9", "length_angstrom": 1.396}
{"bond": "C9:C10", "length_angstrom": 1.388}
{"bond": "C10:C11", "length_angstrom": 1.390}
{"bond": "C11-Cl12", "length_angstrom": 1.731}
{"bond": "C11:C13", "length_angstrom": 1.387}
{"bond": "C13:C14", "length_angstrom": 1.391}
{"bond": "C14:C8", "length_angstrom": 1.392}
{"bond": "C1-H15", "length_angstrom": 1.086}
{"bond": "C1-H16", "length_angstrom": 1.087}
{"bond": "C1-H17", "length_angstrom": 1.087}
{"bond": "C3-H18", "length_angstrom": 1.083}
{"bond": "C4-H19", "length_angstrom": 1.082}
{"bond": "C5-H20", "length_angstrom": 1.096}
{"bond": "C6-H21", "length_angstrom": 1.104}
{"bond": "C9-H22", "length_angstrom": 1.083}
{"bond": "C10-H23", "length_angstrom": 1.080}
{"bond": "C13-H24", "length_angstrom": 1.080}
{"bond": "C14-H25", "length_angstrom": 1.082}

{"angle": "C1-S2-C3", "value_degrees": 99.4}
{"angle": "S2-C3-C4", "value_degrees": 123.6}
{"angle": "C3-C4-C5", "value_degrees": 123.3}
{"angle": "C4-C5-C6", "value_degrees": 112.3}
{"angle": "C4-C5-C8", "value_degrees": 112.8}
{"angle": "C6-C5-C8", "value_degrees": 107.6}
{"angle": "C5-C6-O7", "value_degrees": 124.7}
{"angle": "C5-C8-C9", "value_degrees": 119.9}
{"angle": "C5-C8-C14", "value_degrees": 121.1}
{"angle": "C9-C8-C14", "value_degrees": 119.0}
{"angle": "C8-C9-C10", "value_degrees": 120.8}
{"angle": "C9-C10-C11", "value_degrees": 119.1}
{"angle": "C10-C11-Cl12", "value_degrees": 119.4}
{"angle": "C10-C11-C13", "value_degrees": 121.1}

### CS/C=C\[C@@H]([SiH3])C=O

{"bond": "C1-S2", "length_angstrom": 1.802}
{"bond": "S2-C3", "length_angstrom": 1.750}
{"bond": "C3=C4", "length_angstrom": 1.338}
{"bond": "C4-C5", "length_angstrom": 1.492}
{"bond": "C5-Si6", "length_angstrom": 1.902}
{"bond": "C5-C7", "length_angstrom": 1.497}
{"bond": "C7=O8", "length_angstrom": 1.208}
{"bond": "C1-H9", "length_angstrom": 1.086}
{"bond": "C1-H10", "length_angstrom": 1.087}
{"bond": "C1-H11", "length_angstrom": 1.088}
{"bond": "C3-H12", "length_angstrom": 1.083}
{"bond": "C4-H13", "length_angstrom": 1.082}
{"bond": "C5-H14", "length_angstrom": 1.096}
{"bond": "Si6-H15", "length_angstrom": 1.473}
{"bond": "Si6-H16", "length_angstrom": 1.472}
{"bond": "Si6-H17", "length_angstrom": 1.477}
{"bond": "C7-H18", "length_angstrom": 1.105}

{"angle": "C1-S2-C3", "value_degrees": 99.4}
{"angle": "S2-C3-C4", "value_degrees": 124.0}
{"angle": "C3-C4-C5", "value_degrees": 124.6}
{"angle": "C4-C5-Si6", "value_degrees": 109.1}
{"angle": "C4-C5-C7", "value_degrees": 113.7}
{"angle": "Si6-C5-C7", "value_degrees": 108.1}
{"angle": "C5-C7-O8", "value_degrees": 124.6}

### C[Si](C)(C)[C@@H](C=O)/C=C\B(O)O

{"bond": "C1-Si2", "length_angstrom": 1.868}
{"bond": "Si2-C3", "length_angstrom": 1.860}
{"bond": "Si2-C4", "length_angstrom": 1.862}
{"bond": "Si2-C5", "length_angstrom": 1.924}
{"bond": "C5-C6", "length_angstrom": 1.492}
{"bond": "C6=O7", "length_angstrom": 1.211}
{"bond": "C5-C8", "length_angstrom": 1.488}
{"bond": "C8=C9", "length_angstrom": 1.346}
{"bond": "C9-B10", "length_angstrom": 1.554}
{"bond": "B10-O11", "length_angstrom": 1.367}
{"bond": "B10-O12", "length_angstrom": 1.370}
{"bond": "C1-H13", "length_angstrom": 1.091}
{"bond": "C1-H14", "length_angstrom": 1.091}
{"bond": "C1-H15", "length_angstrom": 1.091}
{"bond": "C3-H16", "length_angstrom": 1.091}
{"bond": "C3-H17", "length_angstrom": 1.089}
{"bond": "C3-H18", "length_angstrom": 1.090}
{"bond": "C4-H19", "length_angstrom": 1.091}
{"bond": "C4-H20", "length_angstrom": 1.090}
{"bond": "C4-H21", "length_angstrom": 1.091}
{"bond": "C5-H22", "length_angstrom": 1.090}
{"bond": "C6-H23", "length_angstrom": 1.105}
{"bond": "C8-H24", "length_angstrom": 1.085}
{"bond": "C9-H25", "length_angstrom": 1.087}
{"bond": "O11-H26", "length_angstrom": 0.960}
{"bond": "O12-H27", "length_angstrom": 0.957}

{"angle": "C1-Si2-C3", "value_degrees": 110.3}
{"angle": "C1-Si2-C4", "value_degrees": 110.6}
{"angle": "C1-Si2-C5", "value_degrees": 108.2}
{"angle": "C3-Si2-C4", "value_degrees": 111.1}
{"angle": "C3-Si2-C5", "value_degrees": 108.6}
{"angle": "C4-Si2-C5", "value_degrees": 108.0}
{"angle": "Si2-C5-C6", "value_degrees": 106.4}
{"angle": "Si2-C5-C8", "value_degrees": 108.8}
{"angle": "C6-C5-C8", "value_degrees": 113.1}
{"angle": "C5-C6-O7", "value_degrees": 125.0}
{"angle": "C5-C8-C9", "value_degrees": 127.0}
{"angle": "C8-C9-B10", "value_degrees": 127.9}
{"angle": "C9-B10-O11", "value_degrees": 121.8}
{"angle": "C9-B10-O12", "value_degrees": 121.8}

### C[Si](C)(C)[C@@H](C=O)/C=C/C(F)(F)F

{"bond": "C1-Si2", "length_angstrom": 1.861}
{"bond": "Si2-C3", "length_angstrom": 1.866}
{"bond": "Si2-C4", "length_angstrom": 1.859}
{"bond": "Si2-C5", "length_angstrom": 1.928}
{"bond": "C5-C6", "length_angstrom": 1.494}
{"bond": "C6=O7", "length_angstrom": 1.210}
{"bond": "C5-C8", "length_angstrom": 1.487}
{"bond": "C8=C9", "length_angstrom": 1.332}
{"bond": "C9-C10", "length_angstrom": 1.487}
{"bond": "C10-F11", "length_angstrom": 1.334}
{"bond": "C10-F12", "length_angstrom": 1.341}
{"bond": "C10-F13", "length_angstrom": 1.344}
{"bond": "C1-H14", "length_angstrom": 1.090}
{"bond": "C1-H15", "length_angstrom": 1.091}
{"bond": "C1-H16", "length_angstrom": 1.091}
{"bond": "C3-H17", "length_angstrom": 1.090}
{"bond": "C3-H18", "length_angstrom": 1.091}
{"bond": "C3-H19", "length_angstrom": 1.091}
{"bond": "C4-H20", "length_angstrom": 1.091}
{"bond": "C4-H21", "length_angstrom": 1.091}
{"bond": "C4-H22", "length_angstrom": 1.090}
{"bond": "C5-H23", "length_angstrom": 1.093}
{"bond": "C6-H24", "length_angstrom": 1.104}
{"bond": "C8-H25", "length_angstrom": 1.082}
{"bond": "C9-H26", "length_angstrom": 1.082}

{"angle": "C1-Si2-C3", "value_degrees": 110.7}
{"angle": "C1-Si2-C4", "value_degrees": 111.8}
{"angle": "C1-Si2-C5", "value_degrees": 107.3}
{"angle": "C3-Si2-C4", "value_degrees": 111.0}
{"angle": "C3-Si2-C5", "value_degrees": 108.3}
{"angle": "C4-Si2-C5", "value_degrees": 107.6}
{"angle": "Si2-C5-C6", "value_degrees": 107.0}
{"angle": "Si2-C5-C8", "value_degrees": 108.8}
{"angle": "C6-C5-C8", "value_degrees": 113.2}
{"angle": "C5-C6-O7", "value_degrees": 124.4}
{"angle": "C5-C8-C9", "value_degrees": 124.2}
{"angle": "C8-C9-C10", "value_degrees": 122.8}
{"angle": "C9-C10-F11", "value_degrees": 113.1}
{"angle": "C9-C10-F12", "value_degrees": 111.4}

### C[Si](C)(C)[C@@H](C=O)/C=C/C1CCC1

{"bond": "C1-Si2", "length_angstrom": 1.863}
{"bond": "Si2-C3", "length_angstrom": 1.861}
{"bond": "Si2-C4", "length_angstrom": 1.868}
{"bond": "Si2-C5", "length_angstrom": 1.919}
{"bond": "C5-C6", "length_angstrom": 1.491}
{"bond": "C6=O7", "length_angstrom": 1.211}
{"bond": "C5-C8", "length_angstrom": 1.494}
{"bond": "C8=C9", "length_angstrom": 1.336}
{"bond": "C9-C10", "length_angstrom": 1.485}
{"bond": "C10-C11", "length_angstrom": 1.550}
{"bond": "C11-C12", "length_angstrom": 1.543}
{"bond": "C12-C13", "length_angstrom": 1.543}
{"bond": "C13-C10", "length_angstrom": 1.551}
{"bond": "C1-H14", "length_angstrom": 1.090}
{"bond": "C1-H15", "length_angstrom": 1.091}
{"bond": "C1-H16", "length_angstrom": 1.091}
{"bond": "C3-H17", "length_angstrom": 1.091}
{"bond": "C3-H18", "length_angstrom": 1.090}
{"bond": "C3-H19", "length_angstrom": 1.091}
{"bond": "C4-H20", "length_angstrom": 1.091}
{"bond": "C4-H21", "length_angstrom": 1.091}
{"bond": "C4-H22", "length_angstrom": 1.091}
{"bond": "C5-H23", "length_angstrom": 1.094}
{"bond": "C6-H24", "length_angstrom": 1.105}
{"bond": "C8-H25", "length_angstrom": 1.084}
{"bond": "C9-H26", "length_angstrom": 1.089}
{"bond": "C10-H27", "length_angstrom": 1.092}
{"bond": "C11-H28", "length_angstrom": 1.091}
{"bond": "C11-H29", "length_angstrom": 1.088}
{"bond": "C12-H30", "length_angstrom": 1.087}
{"bond": "C12-H31", "length_angstrom": 1.089}
{"bond": "C13-H32", "length_angstrom": 1.088}
{"bond": "C13-H33", "length_angstrom": 1.091}

{"angle": "C1-Si2-C3", "value_degrees": 111.4}
{"angle": "C1-Si2-C4", "value_degrees": 110.1}
{"angle": "C1-Si2-C5", "value_degrees": 107.6}
{"angle": "C3-Si2-C4", "value_degrees": 110.6}
{"angle": "C3-Si2-C5", "value_degrees": 107.8}
{"angle": "C4-Si2-C5", "value_degrees": 109.2}
{"angle": "Si2-C5-C6", "value_degrees": 107.4}
{"angle": "Si2-C5-C8", "value_degrees": 108.8}
{"angle": "C6-C5-C8", "value_degrees": 113.9}
{"angle": "C5-C6-O7", "value_degrees": 124.8}
{"angle": "C5-C8-C9", "value_degrees": 124.5}
{"angle": "C8-C9-C10", "value_degrees": 124.7}
{"angle": "C9-C10-C11", "value_degrees": 119.1}
{"angle": "C9-C10-C13", "value_degrees": 118.7}